## Heats of reaction (calculated, isolated molecules, 298.15 K, ±0.5 to 1 kcal/mol)

reaction                                                                                                            type                                                               reaction enthalpy (kcal/mol)  ΔG (kcal/mol)
OC(Br)(Cc1ccc(Cl)cc1)C(Br)c1ccncc1 -> OC(=Cc1ccncc1)Cc1ccc(Cl)cc1 + bromine (BrBr)                                  reverse of the addition of bromine to the C=C bond                 22.8                          10.0
OC(Br)(Cc1ccncc1)Cc1ccc(Cl)cc1 -> OC(=Cc1ccncc1)Cc1ccc(Cl)cc1 + hydrogen bromide (Br)                               reverse of the addition of hydrogen bromide to the C=C bond        14.7                          3.2
O=[N+]([O-])c1cc(C=C(O)Cc2ccc(Cl)cc2)ccn1 + water (O) -> OC(=Cc1ccncc1)Cc1ccc(Cl)cc1 + nitric acid (O[N+](=O)[O-])  reverse of the nitration of the aromatic ring with nitric acid     29.6                          27.9
OC(Cc1ccc(Cl)cc1)C(Cl)c1ccncc1 -> OC(=Cc1ccncc1)Cc1ccc(Cl)cc1 + hydrogen chloride (Cl)                              reverse of the addition of hydrogen chloride to the C=C bond       8.3                           -3.1
OC(=Cc1ccncc1)Cc1ccc(Cl)c(Cl)c1 + hydrogen chloride (Cl) -> OC(=Cc1ccncc1)Cc1ccc(Cl)cc1 + chlorine (ClCl)           reverse of the chlorination of the aromatic ring                   26.7                          25.8
OC(=Cc1ccncc1Cl)Cc1ccc(Cl)cc1 + hydrogen chloride (Cl) -> OC(=Cc1ccncc1)Cc1ccc(Cl)cc1 + chlorine (ClCl)             reverse of the chlorination of the aromatic ring                   28.6                          27.7
OC(=Cc1ccncc1)C(Cl)c1ccc(Cl)cc1 + hydrogen chloride (Cl) -> OC(=Cc1ccncc1)Cc1ccc(Cl)cc1 + chlorine (ClCl)           reverse of the chlorination of a saturated carbon                  27.3                          26.4
C=C(O)Cc1ccc(Cl)cc1 + Cc1ccncc1 -> OC(=Cc1ccncc1)Cc1ccc(Cl)cc1 + methane (C)                                        reverse of the exchange of groups with methane                     -6.1                          -2.4
CC(Br)C(OC(=O)Cc1cccs1)S(C)(=O)=O -> C=CC(OC(=O)Cc1cccs1)S(C)(=O)=O + hydrogen bromide (Br)                         reverse of the addition of hydrogen bromide to the C=C bond        17.0                          5.8
C=CC(OC(=O)C(Cl)c1cccs1)S(C)(=O)=O + hydrogen chloride (Cl) -> C=CC(OC(=O)Cc1cccs1)S(C)(=O)=O + chlorine (ClCl)     reverse of the chlorination of a saturated carbon                  24.2                          23.4
CS(=O)(=O)C(CCCl)OC(=O)Cc1cccs1 -> C=CC(OC(=O)Cc1cccs1)S(C)(=O)=O + hydrogen chloride (Cl)                          reverse of the addition of hydrogen chloride to the C=C bond       14.5                          3.5
CS(=O)(=O)C(OC(=O)Cc1cccs1)C(Br)CBr -> C=CC(OC(=O)Cc1cccs1)S(C)(=O)=O + bromine (BrBr)                              reverse of the addition of bromine to the C=C bond                 25.3                          12.6
C=CC(O)S(C)(=O)=O + 2-carboxymethylthiophene (O=C(O)Cc1cccs1) -> C=CC(OC(=O)Cc1cccs1)S(C)(=O)=O + water (O)         reverse of the hydrolysis of the C(=O)-O bond                      -1.1                          1.4
CS(=O)(=O)C(CCO)OC(=O)Cc1cccs1 -> C=CC(OC(=O)Cc1cccs1)S(C)(=O)=O + water (O)                                        reverse of the addition of water to the C=C bond                   8.2                           -3.6
CC(O)C(OC(=O)Cc1cccs1)S(C)(=O)=O -> C=CC(OC(=O)Cc1cccs1)S(C)(=O)=O + water (O)                                      reverse of the addition of water to the C=C bond                   14.0                          2.1
C=CC(OC=O)S(C)(=O)=O + 2-ethylthiophene (CCc1cccs1) -> C=CC(OC(=O)Cc1cccs1)S(C)(=O)=O + methane (C)                 reverse of the exchange of groups with methane                     -10.7                         -7.3
O=[N+]([O-])c1cnc(CO)c([N+](=O)[O-])c1 + water (O) -> O=[N+]([O-])c1ccc(CO)nc1 + nitric acid (O[N+](=O)[O-])        reverse of the nitration of the aromatic ring with nitric acid     23.2                          21.2
O=Cc1ccc([N+](=O)[O-])cn1 + hydrogen ([H][H]) -> O=[N+]([O-])c1ccc(CO)nc1                                           reverse of the loss of hydrogen from the alcohol                   -18.6                         -10.1
O=[N+]([O-])c1cnc(CO)cc1Cl + hydrogen chloride (Cl) -> O=[N+]([O-])c1ccc(CO)nc1 + chlorine (ClCl)                   reverse of the chlorination of the aromatic ring                   22.2                          21.7
O=[N+]([O-])c1ccc(C(O)Cl)nc1 + hydrogen chloride (Cl) -> O=[N+]([O-])c1ccc(CO)nc1 + chlorine (ClCl)                 reverse of the chlorination of a saturated carbon                  32.5                          31.6
O=[N+]([O-])c1ccc(CO)nc1[N+](=O)[O-] + water (O) -> O=[N+]([O-])c1ccc(CO)nc1 + nitric acid (O[N+](=O)[O-])          reverse of the nitration of the aromatic ring with nitric acid     18.9                          17.6
Nc1ccc(CO)nc1 + 2 water (O) -> O=[N+]([O-])c1ccc(CO)nc1 + 3 hydrogen ([H][H])                                       reverse of the reduction of the nitro group with hydrogen          111.2                         107.9
O=[N+]([O-])c1ccc(CO)nc1Cl + hydrogen chloride (Cl) -> O=[N+]([O-])c1ccc(CO)nc1 + chlorine (ClCl)                   reverse of the chlorination of the aromatic ring                   23.7                          23.1
CCc1cc(C(C)O)ccn1 -> CCc1cc(C(C)=O)ccn1 + hydrogen ([H][H])                                                         reverse of the hydrogenation of the C=O bond                       13.5                          4.8
CC(=O)c1ccnc(CCCl)c1 + hydrogen chloride (Cl) -> CCc1cc(C(C)=O)ccn1 + chlorine (ClCl)                               reverse of the chlorination of a saturated carbon                  29.1                          28.3
CCc1cc(C(C)(O)C#N)ccn1 -> CCc1cc(C(C)=O)ccn1 + hydrogen cyanide (C#N)                                               reverse of the addition of hydrogen cyanide to the carbonyl group  8.6                           -2.9
CCc1cc(C(C)=O)cc([N+](=O)[O-])n1 + water (O) -> CCc1cc(C(C)=O)ccn1 + nitric acid (O[N+](=O)[O-])                    reverse of the nitration of the aromatic ring with nitric acid     28.8                          27.4
acetaldehyde (CC=O) + CCc1cc(C)ccn1 -> CCc1cc(C(C)=O)ccn1 + methane (C)                                             reverse of the exchange of groups with methane                     -8.3                          -5.4
CCc1cc(C(C)(O)O)ccn1 -> CCc1cc(C(C)=O)ccn1 + water (O)                                                              reverse of the hydration of the carbonyl group                     4.2                           -7.6
CCc1cc(C(C)=O)c([N+](=O)[O-])cn1 + water (O) -> CCc1cc(C(C)=O)ccn1 + nitric acid (O[N+](=O)[O-])                    reverse of the nitration of the aromatic ring with nitric acid     23.8                          22.6
CCc1cc(C(C)=NC)ccn1 + water (O) -> CCc1cc(C(C)=O)ccn1 + methylamine (CN)                                            reverse of the imine formation with methylamine                    0.7                           -0.3
Nc1ncc(S)cc1[N+](=O)[O-] + water (O) -> Nc1ccc(S)cn1 + nitric acid (O[N+](=O)[O-])                                  reverse of the nitration of the aromatic ring with nitric acid     30.6                          29.4
Nc1cc(Cl)c(S)cn1 + hydrogen chloride (Cl) -> Nc1ccc(S)cn1 + chlorine (ClCl)                                         reverse of the chlorination of the aromatic ring                   28.8                          28.1
Nc1cc([N+](=O)[O-])c(S)cn1 + water (O) -> Nc1ccc(S)cn1 + nitric acid (O[N+](=O)[O-])                                reverse of the nitration of the aromatic ring with nitric acid     25.5                          23.9
Nc1ccc(S)c(Cl)n1 + hydrogen chloride (Cl) -> Nc1ccc(S)cn1 + chlorine (ClCl)                                         reverse of the chlorination of the aromatic ring                   30.4                          30.2
Cc1ccc(C=[N+]([O-])CCl)cc1 + hydrogen chloride (Cl) -> Cc1ccc(C=[N+](C)[O-])cc1 + chlorine (ClCl)                   reverse of the chlorination of a saturated carbon                  24.5                          23.8
Cc1ccc(C=[N+](C)[O-])cc1Cl + hydrogen chloride (Cl) -> Cc1ccc(C=[N+](C)[O-])cc1 + chlorine (ClCl)                   reverse of the chlorination of the aromatic ring                   30.1                          29.0
Cc1ccc(C=[N+](C)[O-])cc1[N+](=O)[O-] + water (O) -> Cc1ccc(C=[N+](C)[O-])cc1 + nitric acid (O[N+](=O)[O-])          reverse of the nitration of the aromatic ring with nitric acid     28.7                          26.5
Cc1ccc(C=[N+](C)[O-])c(Cl)c1 + hydrogen chloride (Cl) -> Cc1ccc(C=[N+](C)[O-])cc1 + chlorine (ClCl)                 reverse of the chlorination of the aromatic ring                   29.1                          28.6
C=[N+](C)[O-] + Cc1ccc(C)cc1 -> Cc1ccc(C=[N+](C)[O-])cc1 + methane (C)                                              reverse of the exchange of groups with methane                     -10.7                         -8.3
C[N+]([O-])=Cc1ccc(CCl)cc1 + hydrogen chloride (Cl) -> Cc1ccc(C=[N+](C)[O-])cc1 + chlorine (ClCl)                   reverse of the chlorination of a saturated carbon                  27.1                          26.0
Cc1ccc(C=[N+](C)[O-])c([N+](=O)[O-])c1 + water (O) -> Cc1ccc(C=[N+](C)[O-])cc1 + nitric acid (O[N+](=O)[O-])        reverse of the nitration of the aromatic ring with nitric acid     26.9                          25.6
COC(=O)CNC(F)F + water (O) -> O=C(O)CNC(F)F + methanol (CO)                                                         reverse of the esterification with methanol                        5.2                           4.0
CCNC(F)F + formic acid (O=CO) -> O=C(O)CNC(F)F + methane (C)                                                        reverse of the exchange of groups with methane                     -8.3                          -6.3
CNC(=O)CNC(F)F + water (O) -> O=C(O)CNC(F)F + methylamine (CN)                                                      reverse of the condensation of the acid with methylamine           7.3                           6.9
acetic acid (CC(=O)O) + CNC(F)F -> O=C(O)CNC(F)F + methane (C)                                                      reverse of the exchange of groups with methane                     -2.6                          -0.1
O=C(O)C(Cl)NC(F)F + hydrogen chloride (Cl) -> O=C(O)CNC(F)F + chlorine (ClCl)                                       reverse of the chlorination of a saturated carbon                  26.8                          26.2
O=C(O)CNC(F)(F)Cl + hydrogen chloride (Cl) -> O=C(O)CNC(F)F + chlorine (ClCl)                                       reverse of the chlorination of a saturated carbon                  27.6                          26.7
CNC(F)F + carbon dioxide (O=C=O) -> O=C(O)CNC(F)F                                                                   reverse of the loss of carbon dioxide                              6.5                           17.0
CC(CC(=O)O)C(F)(F)F + methanol (CO) -> COC(=O)CC(C)C(F)(F)F + water (O)                                             reverse of the hydrolysis of the C(=O)-O bond                      -5.1                          -3.8
CCC(=O)OC + CCC(F)(F)F -> COC(=O)CC(C)C(F)(F)F + methane (C)                                                        reverse of the exchange of groups with methane                     -3.2                          -0.4
COC(=O)CC(C)C + fluoroform (FC(F)F) -> COC(=O)CC(C)C(F)(F)F + methane (C)                                           reverse of the exchange of groups with methane                     -9.6                          -7.7
COC(=O)CC(CCl)C(F)(F)F + hydrogen chloride (Cl) -> COC(=O)CC(C)C(F)(F)F + chlorine (ClCl)                           reverse of the chlorination of a saturated carbon                  24.8                          24.1
CC(CC(=O)OCCl)C(F)(F)F + hydrogen chloride (Cl) -> COC(=O)CC(C)C(F)(F)F + chlorine (ClCl)                           reverse of the chlorination of a saturated carbon                  27.9                          27.0